# Conformers, calculated (gas phase, atoms numbered as in the SMILES, hydrogens last, from a machine-learned potential, ±0.1 kcal/mol)

## C[C@@H]1C(=O)N[C@@H]1OC(F)(F)F

conformer: shape, energy above the lowest (kcal/mol)
1: N5-C6-O7-C8 88°; C6-O7-C8-F9 -174°, 0.00
2: N5-C6-O7-C8 155°; C6-O7-C8-F9 -66°, 0.64

17
C[C@@H]1C(=O)N[C@@H]1OC(F)(F)F conformer 1, 0.00 kcal/mol
C 0.4335 1.2908 -1.5800
C -0.3043 1.2565 -0.2599
C 0.5244 1.5827 0.9957
O 1.1350 2.5273 1.4056
N 0.2777 0.3296 1.5160
C -0.5279 -0.1186 0.4134
O 0.0553 -1.1759 -0.3530
C -0.2232 -2.4103 0.0887
F 0.4669 -3.2777 -0.6224
F 0.0938 -2.5698 1.3822
F -1.5213 -2.7118 -0.0208
H 1.3576 0.7203 -1.5287
H -0.1801 0.8794 -2.3789
H 0.6778 2.3223 -1.8253
H -1.2200 1.8444 -0.2933
H 0.5057 -0.0997 2.3974
H -1.5509 -0.3896 0.6632

17
C[C@@H]1C(=O)N[C@@H]1OC(F)(F)F conformer 2, 0.64 kcal/mol
C -0.2422 1.1376 -1.4272
C 0.3193 -0.2257 -1.0907
C -0.5981 -1.4263 -1.3807
O -1.0877 -1.9289 -2.3503
N -0.6354 -1.7541 -0.0399
C 0.2335 -0.7022 0.3857
O -0.4552 0.1882 1.2746
C 0.3331 0.8680 2.1185
F 0.9490 0.0681 2.9973
F -0.4101 1.7255 2.7880
F 1.2983 1.5444 1.4819
H -1.2274 1.2735 -0.9864
H 0.4113 1.9278 -1.0632
H -0.3331 1.2322 -2.5073
H 1.3124 -0.3720 -1.5128
H -1.0296 -2.5355 0.4575
H 1.1619 -1.0205 0.8548

## C[C@@H]1C(=O)N[C@H]1OC(F)(F)F

1: N5-C6-O7-C8 -89°; C6-O7-C8-F9 54°, 0.00
2: N5-C6-O7-C8 -169°; C6-O7-C8-F9 65°, 0.65
3: N5-C6-O7-C8 31°; C6-O7-C8-F9 -71°, 2.68

17
C[C@@H]1C(=O)N[C@H]1OC(F)(F)F conformer 1, 0.00 kcal/mol
C 1.2444 0.6852 1.8362
C 1.0391 0.4380 0.3583
C 0.6525 1.6752 -0.4717
O 1.1243 2.7563 -0.6770
N -0.5299 1.0797 -0.8557
C -0.3229 -0.1219 -0.0922
O -0.1604 -1.3049 -0.8790
C -1.3011 -1.9410 -1.1827
F -2.1908 -1.1310 -1.7753
F -1.9095 -2.4418 -0.1020
F -1.0251 -2.9335 -2.0026
H 0.3972 1.2217 2.2628
H 2.1345 1.2920 1.9883
H 1.3688 -0.2518 2.3759
H 1.8573 -0.1226 -0.0897
H -1.3210 1.4119 -1.3817
H -1.0575 -0.3115 0.6883

17
C[C@@H]1C(=O)N[C@H]1OC(F)(F)F conformer 2, 0.65 kcal/mol
C 0.6580 1.8112 -0.6092
C -0.3845 0.8803 -0.0327
C -0.7976 1.1604 1.4219
O -1.2209 2.0961 2.0364
N -0.4076 -0.1087 1.8036
C 0.0938 -0.4838 0.5190
O -0.6107 -1.6342 0.0314
C -0.0697 -2.2000 -1.0560
F 1.1418 -2.7153 -0.8163
F 0.0836 -1.3255 -2.0598
F -0.8604 -3.1718 -1.4626
H 1.0204 1.4383 -1.5654
H 1.5059 1.9155 0.0677
H 0.2304 2.7998 -0.7612
H -1.2423 0.7551 -0.6902
H -0.3047 -0.5405 2.7066
H 1.1645 -0.6770 0.4669

17
C[C@@H]1C(=O)N[C@H]1OC(F)(F)F conformer 3, 2.68 kcal/mol
C -2.1528 -0.8221 0.2435
C -0.6846 -0.4939 0.4062
C -0.3826 0.6812 1.3493
O -0.6300 0.9618 2.4863
N 0.2399 1.3784 0.3314
C -0.0430 0.4009 -0.6836
O 1.0703 -0.1158 -1.4205
C 2.2741 -0.2104 -0.8337
F 2.8412 0.9827 -0.6355
F 3.0600 -0.9033 -1.6397
F 2.2404 -0.8281 0.3501
H -2.7273 0.0679 -0.0130
H -2.5496 -1.2180 1.1760
H -2.3005 -1.5660 -0.5375
H -0.0858 -1.3738 0.6232
H 0.5509 2.3337 0.2668
H -0.7205 0.7248 -1.4693

## C[C@@H]1C(=O)N[C@H]1S

1: N5-C6-S7-H14 57°, 0.00
2: N5-C6-S7-H14 -83°, 0.64
3: N5-C6-S7-H14 -168°, 1.34

14
C[C@@H]1C(=O)N[C@H]1S conformer 1, 0.00 kcal/mol
C 0.8760 1.0470 -1.1671
C 0.4542 -0.1299 -0.3164
C -0.8645 -0.8067 -0.7270
O -1.2848 -1.3415 -1.7168
N -1.4250 -0.5304 0.4945
C -0.2697 0.1766 1.0242
S 0.4312 -0.4409 2.5657
H 0.0596 1.7620 -1.2682
H 1.7324 1.5580 -0.7301
H 1.1490 0.7067 -2.1639
H 1.2604 -0.8507 -0.1892
H -2.3381 -0.7076 0.8798
H -0.4422 1.2400 1.1934
H 0.6615 -1.6828 2.1212

14
C[C@@H]1C(=O)N[C@H]1S conformer 2, 0.64 kcal/mol
C -1.2463 -0.2611 -1.3074
C -0.5657 0.3708 -0.1143
C 0.6703 1.2346 -0.4169
O 0.8869 2.2320 -1.0488
N 1.4752 0.3946 0.3100
C 0.4117 -0.5168 0.7031
S -0.0195 -0.5907 2.4567
H -2.0129 -0.9660 -0.9895
H -1.7167 0.5067 -1.9187
H -0.5236 -0.7912 -1.9272
H -1.2723 0.9002 0.5251
H 2.4386 0.4635 0.5923
H 0.5356 -1.5257 0.3164
H 0.9388 -1.4507 2.8190

14
C[C@@H]1C(=O)N[C@H]1S conformer 3, 1.34 kcal/mol
C -1.5500 -0.5597 0.5569
C -0.2291 -0.5552 -0.1806
C 0.9962 -0.9229 0.6718
O 1.3368 -1.8640 1.3336
N 1.5707 0.3024 0.4302
C 0.4760 0.8179 -0.3707
S 1.0334 1.2743 -2.0366
H -2.3471 -0.1543 -0.0647
H -1.4878 0.0324 1.4700
H -1.8166 -1.5774 0.8354
H -0.2704 -1.1223 -1.1081
H 2.4161 0.7338 0.7662
H -0.0517 1.6581 0.0775
H -0.0766 1.9370 -2.3807

## C[C@@H]1NC(=O)[C@@H]1S(C)(=O)=O

1: C4-C6-S7-C8 70°, 0.00
2: C4-C6-S7-C8 -25°, 2.76
3: C4-C6-S7-C8 -171°, 4.93

19
C[C@@H]1NC(=O)[C@@H]1S(C)(=O)=O conformer 1, 0.00 kcal/mol
C -0.0839 1.5849 1.6742
C -0.7412 1.3287 0.3377
N -1.9530 0.4940 0.3703
C -1.5106 -0.4611 -0.4877
O -1.9862 -1.4644 -0.9470
C -0.1590 0.2678 -0.6438
S 1.2459 -0.6806 -0.1118
C 1.3150 -1.9174 -1.3644
O 2.4039 0.1597 -0.2033
O 0.9230 -1.3200 1.1296
H 0.8812 2.0673 1.5278
H 0.0672 0.6606 2.2236
H -0.7137 2.2528 2.2612
H -0.9138 2.2684 -0.1876
H -2.8356 0.5995 0.8426
H 0.0476 0.6328 -1.6475
H 1.5518 -1.4503 -2.3161
H 2.1083 -2.5984 -1.0647
H 0.3530 -2.4246 -1.3932

19
C[C@@H]1NC(=O)[C@@H]1S(C)(=O)=O conformer 2, 2.76 kcal/mol
C 0.0570 1.7188 -1.0718
C 0.8219 1.2142 0.1278
N 1.8889 0.2464 -0.1746
C 1.4406 -0.7440 0.6496
O 1.8440 -1.8400 0.9208
C 0.2246 0.1207 1.0625
S -1.3973 -0.5759 0.8056
C -1.1916 -1.7394 -0.5044
O -1.7063 -1.3118 1.9928
O -2.2681 0.4725 0.3598
H -0.7912 2.3204 -0.7557
H -0.3170 0.9010 -1.6832
H 0.7162 2.3313 -1.6865
H 1.1879 2.0526 0.7211
H 2.7795 0.3507 -0.6329
H 0.2314 0.3812 2.1196
H -0.4989 -2.5110 -0.1799
H -2.1833 -2.1534 -0.6720
H -0.8383 -1.2343 -1.3987

19
C[C@@H]1NC(=O)[C@@H]1S(C)(=O)=O conformer 3, 4.93 kcal/mol
C -0.9873 0.0061 -1.6151
C 0.4551 -0.2188 -1.2216
N 0.8703 -1.6246 -1.1874
C 1.3814 -1.6135 0.0775
O 1.9678 -2.4159 0.7409
C 0.9354 -0.1335 0.2627
S -0.2182 0.0721 1.5991
C -0.7710 1.7416 1.4283
O -1.3379 -0.7936 1.3770
O 0.5368 -0.0115 2.8097
H -1.6666 -0.5192 -0.9501
H -1.2252 1.0696 -1.6164
H -1.1345 -0.3576 -2.6318
H 1.1140 0.3836 -1.8499
H 0.9784 -2.3053 -1.9211
H 1.7670 0.5439 0.4440
H 0.0819 2.4100 1.5053
H -1.2968 1.8623 0.4864
H -1.4507 1.9043 2.2623